Calculated positions (Å) and forces (eV/Å, ±0.009), a distorted molecule. Atoms in the order of the SMILES, hydrogens last

C=CC/C=C\[C@@H](OC=C)C(C)(C)C:

Energy above the relaxed shape: 6.413 eV

atom	x (Å)	y (Å)	z (Å)	Fx (eV/Å)	Fy (eV/Å)	Fz (eV/Å)
C1	4.422	-1.032	-0.631	-6.994	-4.230	-5.050
C2	3.219	-0.647	-0.235	-1.033	1.608	-0.069
C3	1.857	-1.003	-0.861	2.743	-3.274	-0.932
C4	0.945	-1.745	0.097	-4.807	9.244	-2.912
C5	-0.259	-1.086	0.473	2.737	-7.747	1.749
C6	-0.969	-0.018	-0.083	0.834	3.633	0.423
O7	-2.283	-0.300	-0.343	-1.402	-0.814	-1.020
C8	-2.509	-0.977	-1.493	-0.214	-2.098	-3.096
C9	-1.531	-1.421	-2.511	-2.459	7.979	13.708
C10	-0.938	1.163	0.979	-6.651	-0.436	-2.148
C11	-1.682	0.733	2.359	-4.698	10.228	-5.922
C12	-1.749	2.384	0.280	0.453	-2.837	0.390
C13	0.363	1.571	1.110	5.035	3.323	5.185
H14	4.420	-1.903	-1.352	0.338	1.178	0.518
H15	5.197	-0.908	-0.131	6.909	1.776	4.110
H16	3.227	0.169	0.477	-0.389	-0.053	0.479
H17	2.214	-1.808	-1.664	-1.040	1.667	1.051
H18	1.434	-0.146	-1.347	-0.319	0.229	-0.153
H19	1.314	-2.488	0.563	2.184	-5.296	3.281
H20	-0.859	-1.752	1.210	0.816	1.416	-1.022
H21	-0.452	0.336	-0.982	-0.300	0.296	-0.034
H22	-3.716	-1.213	-1.555	3.483	0.565	-0.160
H23	-0.574	-1.248	-2.360	4.195	0.602	0.403
H24	-1.897	-1.870	-3.162	-5.412	-7.059	-10.524
H25	-1.608	1.767	2.936	-0.529	-2.478	-0.657
H26	-1.147	0.069	2.681	5.183	-7.381	4.316
H27	-2.714	0.480	2.000	0.924	0.070	1.079
H28	-2.753	2.049	0.005	0.010	0.430	0.475
H29	-1.258	2.628	-0.639	0.464	0.249	-0.527
H30	-1.667	3.192	0.956	-0.460	1.022	0.597
H31	0.962	0.849	1.715	-0.065	0.478	-0.598
H32	0.888	1.852	0.250	0.675	0.054	-1.600
H33	0.427	2.603	1.775	-0.212	-2.343	-1.344